# Bond strengths, computed (isolated molecules, 298.15 K, ±2 kJ/mol)

## O=NCCc1cccs1

bond: radicals formed | bond dissociation enthalpy (kJ/mol)
C-N: [N]=O + [CH2]Cc1cccs1 | 168
C-C: [CH2]N=O + [CH2]c1cccs1 | 189
C-H: O=N[CH]Cc1cccs1 + [H] | 290
C-H: O=NC[CH]c1cccs1 + [H] | 353
C-C: [CH2]CN=O + [c]1cccs1 | 445
C-H: O=NCCc1[c]ccs1 + [H] | 483
C-H: O=NCCc1c[c]cs1 + [H] | 483
C-H: O=NCCc1cc[c]s1 + [H] | 493

## O=NCCc1ccncc1

C-N: [N]=O + [CH2]Cc1ccncc1 | 169
C-C: [CH2]N=O + [CH2]c1ccncc1 | 204
C-H: O=N[CH]Cc1ccncc1 + [H] | 292
C-H: O=NC[CH]c1ccncc1 + [H] | 372
C-C: [CH2]CN=O + [c]1ccncc1 | 424
C-H: O=NCCc1c[c]ncc1 + [H] | 449
C-H: O=NCCc1[c]cncc1 + [H] | 473